Heats of reaction, computed (isolated molecules, 298.15 K, from a machine-learned potential, ±3 kJ/mol)

reaction,type,reaction enthalpy (kJ/mol)
CC(=O)Nc1cccc(C(C)C)c1 + ClCl = CC(=O)Nc1cccc(C(C)C)c1Cl + Cl,chlorination of the aromatic ring,-124.3
CC(=O)Nc1cccc(C(C)C)c1 + ClCl = CC(=O)Nc1ccc(Cl)c(C(C)C)c1 + Cl,chlorination of the aromatic ring,-118.8
CC(=O)Nc1cccc(C(C)C)c1 + O[N+](=O)[O-] = CC(=O)Nc1ccc([N+](=O)[O-])c(C(C)C)c1 + O,nitration of the aromatic ring with nitric acid,-117.6
CC(=O)Nc1cccc(C(C)C)c1 + C = CC + CCc1cccc(NC(C)=O)c1,exchange of groups with methane,16.7
CC(=O)Nc1cccc(C(C)C)c1 + C = CC + CC(C)c1cccc(NC=O)c1,exchange of groups with methane,35.7
CC(=O)Nc1cccc(C(C)C)c1 + ClCl = CC(=O)Nc1cccc(C(C)CCl)c1 + Cl,chlorination of a saturated carbon,-121.3
CC(=O)Nc1cccc(C(C)C)c1 + O[N+](=O)[O-] = CC(=O)Nc1cc(C(C)C)cc([N+](=O)[O-])c1 + O,nitration of the aromatic ring with nitric acid,-130.2
CC(=O)Nc1cccc(C(C)C)c1 + ClCl = CC(=O)Nc1cccc(C(C)(C)Cl)c1 + Cl,chlorination of a saturated carbon,-130.1
CC(=O)Nc1cccc(C(F)(F)F)c1 + C = CC + O=CNc1cccc(C(F)(F)F)c1,exchange of groups with methane,37.0
CC(=O)Nc1cccc(C(F)(F)F)c1 + ClCl = O=C(CCl)Nc1cccc(C(F)(F)F)c1 + Cl,chlorination of a saturated carbon,-111.8
CC(=O)Nc1cccc(C(F)(F)F)c1 + ClCl = CC(=O)Nc1cc(C(F)(F)F)ccc1Cl + Cl,chlorination of the aromatic ring,-123.8
CC(=O)Nc1cccc(C(F)(F)F)c1 + O = CC(=O)O + Nc1cccc(C(F)(F)F)c1,hydrolysis of the C(=O)-N bond,3.5
CC(=O)Nc1cccc(C(F)(F)F)c1 + O[N+](=O)[O-] = CC(=O)Nc1cc([N+](=O)[O-])cc(C(F)(F)F)c1 + O,nitration of the aromatic ring with nitric acid,-119.1
CC(=O)Nc1cccc(C(F)(F)F)c1 + ClCl = CC(=O)Nc1cc(Cl)cc(C(F)(F)F)c1 + Cl,chlorination of the aromatic ring,-118.6
CC(=O)Nc1cccc(C(F)(F)F)c1 + O[N+](=O)[O-] = CC(=O)Nc1cccc(C(F)(F)F)c1[N+](=O)[O-] + O,nitration of the aromatic ring with nitric acid,-93.0
CC(=O)Nc1cccc(C2CC2)c1 + C = CC + O=CNc1cccc(C2CC2)c1,exchange of groups with methane,35.8
CC(=O)Nc1cccc(C2CC2)c1 + O[N+](=O)[O-] = CC(=O)Nc1ccc([N+](=O)[O-])c(C2CC2)c1 + O,nitration of the aromatic ring with nitric acid,-116.2
CC(=O)Nc1cccc(C2CC2)c1 + ClCl = CC(=O)Nc1cccc(C2CC2)c1Cl + Cl,chlorination of the aromatic ring,-123.2
CC(=O)Nc1cccc(C2CC2)c1 + [H][H] = CC(=O)Nc1cccc(C(C)C)c1,opening of the three-membered ring with hydrogen,-152.3
CC(=O)Nc1cccc(C2CC2)c1 + O = CC(=O)O + Nc1cccc(C2CC2)c1,hydrolysis of the C(=O)-N bond,7.9
CC(=O)Nc1cccc(C2CC2)c1 + O[N+](=O)[O-] = CC(=O)Nc1cc(C2CC2)ccc1[N+](=O)[O-] + O,nitration of the aromatic ring with nitric acid,-133.2
CC(=O)Nc1cccc(C2CC2)c1 + ClCl = CC(=O)Nc1cccc(C2(Cl)CC2)c1 + Cl,chlorination of a saturated carbon,-116.3
CC(=O)Nc1cccc(C2CC2)c1 + [H][H] = CCCc1cccc(NC(C)=O)c1,opening of the three-membered ring with hydrogen,-148.0